Calculated enthalpies of homolysis (isolated molecules, 298.15 K, some bonds left out, from a machine-learned potential, ±0.6 kcal/mol)

**CC(=O)Nc1nc2ccc(C(C)C)cc2[nH]1**

bond	radicals formed	enthalpy of homolysis (kcal/mol)
C-N	CC([NH])=O + CC(C)c1ccc2n[c][nH]c2c1	121.1
C-H	CC(=O)Nc1nc2[c]cc(C(C)C)cc2[nH]1 + [H]	114.1
C-H	CC(=O)Nc1nc2ccc(C(C)C)[c]c2[nH]1 + [H]	113.2
C-H	CC(=O)Nc1nc2c[c]c(C(C)C)cc2[nH]1 + [H]	112.3
C-H	[CH2]C(C)c1ccc2nc(NC(C)=O)[nH]c2c1 + [H]	101.4
C-C	CC(=O)Nc1nc2cc[c]cc2[nH]1 + C[CH]C	100.9
C-H	[CH2]C(=O)Nc1nc2ccc(C(C)C)cc2[nH]1 + [H]	97.7
N-H	CC(=O)[N]c1nc2ccc(C(C)C)cc2[nH]1 + [H]	94.3
N-H	CC(=O)NC1=Nc2ccc(C(C)C)cc2[N]1 + [H]	94.3
C-C	[CH3] + CC(C)c1ccc2nc(N[C]=O)[nH]c2c1	91.4
C-H	C[C](C)c1ccc2nc(NC(C)=O)[nH]c2c1 + [H]	86.6
C-N	C[C]=O + CC(C)c1ccc2nc([NH])[nH]c2c1	82.3
C-C	C[CH]c1ccc2nc(NC(C)=O)[nH]c2c1 + [CH3]	75.9

**CC(=O)Nc1nc2ccc(C(F)(F)F)cc2[nH]1**

bond	radicals formed	enthalpy of homolysis (kcal/mol)
C-N	CC([NH])=O + FC(F)(F)c1ccc2n[c][nH]c2c1	122.0
C-F	CC(=O)Nc1nc2ccc([C](F)F)cc2[nH]1 + [F]	120.0
C-H	CC(=O)Nc1nc2ccc(C(F)(F)F)[c]c2[nH]1 + [H]	115.2
C-H	CC(=O)Nc1nc2[c]cc(C(F)(F)F)cc2[nH]1 + [H]	115.0
C-H	CC(=O)Nc1nc2c[c]c(C(F)(F)F)cc2[nH]1 + [H]	114.4
C-C	CC(=O)Nc1nc2cc[c]cc2[nH]1 + F[C](F)F	111.8
N-H	CC(=O)[N]c1nc2ccc(C(F)(F)F)cc2[nH]1 + [H]	97.9
C-H	[CH2]C(=O)Nc1nc2ccc(C(F)(F)F)cc2[nH]1 + [H]	97.8
N-H	CC(=O)NC1=Nc2ccc(C(F)(F)F)cc2[N]1 + [H]	97.7
C-C	[CH3] + O=[C]Nc1nc2ccc(C(F)(F)F)cc2[nH]1	92.0
C-N	C[C]=O + [NH]c1nc2ccc(C(F)(F)F)cc2[nH]1	84.9

**CC(=O)Nc1nc2ccc(C)cc2[nH]1**

bond	radicals formed	enthalpy of homolysis (kcal/mol)
C-N	CC([NH])=O + Cc1ccc2n[c][nH]c2c1	121.0
C-H	CC(=O)Nc1nc2[c]cc(C)cc2[nH]1 + [H]	114.2
C-H	CC(=O)Nc1nc2ccc(C)[c]c2[nH]1 + [H]	113.7
C-H	CC(=O)Nc1nc2c[c]c(C)cc2[nH]1 + [H]	112.7
C-C	CC(=O)Nc1nc2cc[c]cc2[nH]1 + [CH3]	103.2
C-H	[CH2]C(=O)Nc1nc2ccc(C)cc2[nH]1 + [H]	97.7
N-H	CC(=O)[N]c1nc2ccc(C)cc2[nH]1 + [H]	94.1
N-H	CC(=O)NC1=Nc2ccc(C)cc2[N]1 + [H]	94.1
C-C	[CH3] + Cc1ccc2nc(N[C]=O)[nH]c2c1	91.3
C-H	[CH2]c1ccc2nc(NC(C)=O)[nH]c2c1 + [H]	88.8
C-N	C[C]=O + Cc1ccc2nc([NH])[nH]c2c1	82.1

**CC(=O)Nc1nc2ccc(C3CC3)cc2[nH]1**

bond	radicals formed	enthalpy of homolysis (kcal/mol)
C-N	CC([NH])=O + [c]1nc2ccc(C3CC3)cc2[nH]1	121.1
C-H	CC(=O)Nc1nc2[c]cc(C3CC3)cc2[nH]1 + [H]	114.2
C-H	CC(=O)Nc1nc2ccc(C3CC3)[c]c2[nH]1 + [H]	113.4
C-C	CC(=O)Nc1nc2cc[c]cc2[nH]1 + [CH]1CC1	112.5
C-H	CC(=O)Nc1nc2c[c]c(C3CC3)cc2[nH]1 + [H]	112.3
C-H	CC(=O)Nc1nc2ccc(C3[CH]C3)cc2[nH]1 + [H]	108.0
C-H	[CH2]C(=O)Nc1nc2ccc(C3CC3)cc2[nH]1 + [H]	97.8
C-H	CC(=O)Nc1nc2ccc([C]3CC3)cc2[nH]1 + [H]	97.0
N-H	CC(=O)[N]c1nc2ccc(C3CC3)cc2[nH]1 + [H]	93.7
N-H	CC(=O)NC1=Nc2ccc(C3CC3)cc2[N]1 + [H]	93.5
C-C	[CH3] + O=[C]Nc1nc2ccc(C3CC3)cc2[nH]1	91.3
C-N	C[C]=O + [NH]c1nc2ccc(C3CC3)cc2[nH]1	81.8

**CC(=O)Nc1nc2ccc(CN)cc2[nH]1**

bond	radicals formed	enthalpy of homolysis (kcal/mol)
C-N	CC([NH])=O + NCc1ccc2n[c][nH]c2c1	120.9
C-H	CC(=O)Nc1nc2[c]cc(CN)cc2[nH]1 + [H]	114.3
C-H	CC(=O)Nc1nc2ccc(CN)[c]c2[nH]1 + [H]	113.7
C-H	CC(=O)Nc1nc2c[c]c(CN)cc2[nH]1 + [H]	112.8
N-H	CC(=O)Nc1nc2ccc(C[NH])cc2[nH]1 + [H]	99.8
C-H	[CH2]C(=O)Nc1nc2ccc(CN)cc2[nH]1 + [H]	97.9
C-C	CC(=O)Nc1nc2cc[c]cc2[nH]1 + [CH2]N	95.6
N-H	CC(=O)NC1=Nc2ccc(CN)cc2[N]1 + [H]	94.6
N-H	CC(=O)[N]c1nc2ccc(CN)cc2[nH]1 + [H]	94.4
C-C	[CH3] + NCc1ccc2nc(N[C]=O)[nH]c2c1	91.3
C-N	C[C]=O + [NH]c1nc2ccc(CN)cc2[nH]1	82.3
C-H	CC(=O)Nc1nc2ccc([CH]N)cc2[nH]1 + [H]	80.5
C-N	[CH2]c1ccc2nc(NC(C)=O)[nH]c2c1 + [NH2]	72.8

**CC(=O)Nc1nc2ccc(Cl)cc2[nH]1**

bond	radicals formed	enthalpy of homolysis (kcal/mol)
C-N	CC([NH])=O + Clc1ccc2n[c][nH]c2c1	121.6
C-H	CC(=O)Nc1nc2ccc(Cl)[c]c2[nH]1 + [H]	115.5
C-H	CC(=O)Nc1nc2[c]cc(Cl)cc2[nH]1 + [H]	114.7
C-H	CC(=O)Nc1nc2c[c]c(Cl)cc2[nH]1 + [H]	114.7
C-H	[CH2]C(=O)Nc1nc2ccc(Cl)cc2[nH]1 + [H]	97.8
C-Cl	CC(=O)Nc1nc2cc[c]cc2[nH]1 + [Cl]	97.1
N-H	CC(=O)NC1=Nc2ccc(Cl)cc2[N]1 + [H]	95.4
C-C	[CH3] + O=[C]Nc1nc2ccc(Cl)cc2[nH]1	91.8
C-N	C[C]=O + [NH]c1nc2ccc(Cl)cc2[nH]1	83.2

**CC(=O)Nc1nc2ccc(F)cc2[nH]1**

bond	radicals formed	enthalpy of homolysis (kcal/mol)
C-F	CC(=O)Nc1nc2cc[c]cc2[nH]1 + [F]	126.2
C-N	CC([NH])=O + Fc1ccc2n[c][nH]c2c1	121.4
C-H	CC(=O)Nc1nc2ccc(F)[c]c2[nH]1 + [H]	116.3
C-H	CC(=O)Nc1nc2c[c]c(F)cc2[nH]1 + [H]	115.4
C-H	CC(=O)Nc1nc2[c]cc(F)cc2[nH]1 + [H]	114.8
C-H	[CH2]C(=O)Nc1nc2ccc(F)cc2[nH]1 + [H]	97.8
N-H	CC(=O)NC1=Nc2ccc(F)cc2[N]1 + [H]	94.7
C-C	[CH3] + O=[C]Nc1nc2ccc(F)cc2[nH]1	91.7
C-N	C[C]=O + [NH]c1nc2ccc(F)cc2[nH]1	82.8

**CC(=O)Nc1nc2ccc(N(C)C)cc2[nH]1**

bond	radicals formed	enthalpy of homolysis (kcal/mol)
C-N	CC([NH])=O + CN(C)c1ccc2n[c][nH]c2c1	120.9
C-H	CC(=O)Nc1nc2[c]cc(N(C)C)cc2[nH]1 + [H]	114.0
C-H	CC(=O)Nc1nc2ccc(N(C)C)[c]c2[nH]1 + [H]	112.9
C-H	CC(=O)Nc1nc2c[c]c(N(C)C)cc2[nH]1 + [H]	111.4
C-H	[CH2]C(=O)Nc1nc2ccc(N(C)C)cc2[nH]1 + [H]	97.6
C-N	CC(=O)Nc1nc2cc[c]cc2[nH]1 + C[N]C	93.6
C-C	[CH3] + CN(C)c1ccc2nc(N[C]=O)[nH]c2c1	91.2
C-H	[CH2]N(C)c1ccc2nc(NC(C)=O)[nH]c2c1 + [H]	90.1
N-H	CC(=O)[N]c1nc2ccc(N(C)C)cc2[nH]1 + [H]	88.9
N-H	CC(=O)NC1=Nc2ccc(N(C)C)cc2[N]1 + [H]	87.1
C-N	C[C]=O + CN(C)c1ccc2nc([NH])[nH]c2c1	79.2
C-N	C[N]c1ccc2nc(NC(C)=O)[nH]c2c1 + [CH3]	66.9